# Bonds broken and formed (calculated, gas phase, 298.15 K, bond dissociation enthalpies in kJ/mol, ±2 kJ/mol)

COC(=S)COC(C)=O + N (ammonia) → CC(N)=O (acetamide) + COC(=S)CO; broken C-O in COC(=S)COC(C)=O 421.8, N-H in N (ammonia) 448.6; formed C-N in CC(N)=O (acetamide) 410.2, O-H in COC(=S)CO 457.5; ΔH 870.4 - 867.7 = 2.7 kJ/mol

COC(=S)CS + O (water) → OC(=S)CS + CO (methanol); broken C-O in COC(=S)CS 404.2, O-H in O (water) 496.4; formed C-O in OC(=S)CS 438.3, O-H in CO (methanol) 438.1; ΔH 900.6 - 876.4 = 24.2 kJ/mol

COC(=S)Cc1ccc(OC)cc1 + [H][H] (hydrogen) → COC(C)=S + COc1ccccc1 (anisole); broken C-C in COC(=S)Cc1ccc(OC)cc1 389.5, H-H in [H][H] (hydrogen) 435.4; formed C-H in COC(C)=S 383.3, C-H in COc1ccccc1 (anisole) 475.5; ΔH 824.9 - 858.8 = -33.9 kJ/mol